Isomers (calculated, isolated molecules, 298.15 K)

**C10H18O2 (±0.9 kJ/mol)**

{"isomer": "CC#CC[C@H](O)[C@@H](O)C(C)(C)C", "enthalpy_above_the_lowest_of_these_kj_per_mol": 0.0}
{"isomer": "CC#CC[C@H](O)[C@H](O)C(C)(C)C", "enthalpy_above_the_lowest_of_these_kj_per_mol": 4.6}

**C15H19N3O3 (±4 kJ/mol)**

{"isomer": "C#Cc1cncc(C(=O)O[C@H]2CCC[C@](NN)(OC)C2)c1", "enthalpy_above_the_lowest_of_these_kj_per_mol": 318.7}
{"isomer": "NC[C@H]1c2[nH]ccc2CCO[C@@H]1COc1ccc(O)nc1", "enthalpy_above_the_lowest_of_these_kj_per_mol": 156.0}
{"isomer": "O=C(N[C@H]1C[C@H]2CCOC[C@H]2O1)[C@H]1CCc2cncnc21", "enthalpy_above_the_lowest_of_these_kj_per_mol": 69.6}
{"isomer": "OCC[C@H](O)c1nnc(CCC/C=C/c2ccncc2)o1", "enthalpy_above_the_lowest_of_these_kj_per_mol": 197.8}
{"isomer": "C#C[C@]1(N(C#N)Cc2cnco2)CCO[C@@H]1CCOCC", "enthalpy_above_the_lowest_of_these_kj_per_mol": 449.7}
{"isomer": "CCOc1ccc(CCc2c(CO)cccc2NO)nn1", "enthalpy_above_the_lowest_of_these_kj_per_mol": 329.9}
{"isomer": "C[C@H](CC(=O)O)c1ccc(CCCc2cn[nH]c2)nc1O", "enthalpy_above_the_lowest_of_these_kj_per_mol": 0.0}